Isomers, computed (isolated molecules, 298.15 K, machine-learned potential, ±0.02 eV)

C6H9BF2O3

isomer	relative enthalpy (eV)
C=C[C@@H](O/C=C/C(F)F)B(O)O	1.982
C=CO[C@@H](/C=C/C(F)F)B(O)O	1.880
O=C1[C@@H](B(O)O)CC[C@@H]1C(F)F	0.000

C5H10N2O4

isomer	relative enthalpy (eV)
CO/C(C[N+](=O)[O-])=N/CCO	4.111
CCCNC(=O)CO[N+](=O)[O-]	4.045
COC(=O)C[C@@H](N)C[N+](=O)[O-]	2.942
COCNC(=O)OCC(N)=O	0.000

C7H10O

isomer	relative enthalpy (eV)
C#C[C@@H]1CC[C@H]1OC	0.889
C(=C\[C@@H]1CO1)/C1CC1	0.659
C#C[C@@H]1CC[C@@H]1CO	0.564
C#CC[C@@H]1CC[C@H]1O	0.456
C#CC[C@@H]1CCCO1	0.026
CC#C[C@@H]1CCCO1	0.000